Proton affinities (computed, gas phase, 298.15 K, machine-learned potential, ±0.02 eV):

CS(=O)(=O)c1cc(S)cc([N+](=O)[O-])n1

ion formed	atom	proton affinity (eV)
CS(=O)(=O)c1cc(S)cc([N+](=O)[O-])[nH+]1	N	8.924
CS(=O)(=[OH+])c1cc(S)cc([N+](=O)[O-])n1	O	8.370
CS(=O)(=O)c1cc([SH2+])cc([N+](=O)[O-])n1	S	7.179

CC(C)(C)c1cccc(C(=O)NCCO)c1

ion formed	atom	proton affinity (eV)
CC(C)(C)c1cccc(C(=[OH+])NCCO)c1	O	9.662

COC(=S)Cc1ccc(C)cc1

ion formed	atom	proton affinity (eV)
COC(=[SH+])Cc1ccc(C)cc1	S	9.142
C[OH+]C(=S)Cc1ccc(C)cc1	O	8.058

CC(=O)OC(Br)CO

ion formed	atom	proton affinity (eV)
CC(=[OH+])OC(Br)CO	O	8.672